# Bonds broken and formed, calculated (isolated molecules, 298.15 K, bond dissociation enthalpies in kJ/mol, from a machine-learned potential, ±1.8 kJ/mol)

N=CCCO + chloromethane (CCl) -> CN=CCCO + hydrogen chloride (Cl); broken N-H in N=CCCO 382.2, C-Cl in chloromethane (CCl) 349.7; formed N-C in CN=CCCO 317.9, H-Cl in hydrogen chloride (Cl) 431.1; ΔH 731.9 - 749.0 = -17.1 kJ/mol

N=CCCl + hydrogen chloride (Cl) -> N=CC(Cl)Cl + hydrogen ([H][H]); broken C-H in N=CCCl 366.0, Cl-H in hydrogen chloride (Cl) 431.1; formed C-Cl in N=CC(Cl)Cl 285.3, H-H in hydrogen ([H][H]) 435.4; ΔH 797.1 - 720.7 = 76.4 kJ/mol